Calculated forces (±0.009 eV/Å), one bond to hydrogen stretched or pressed. Atoms in the order of the SMILES, hydrogens last

molecule	bond	relaxed length (Å)	length (Å)	force on H, away from its neighbour (eV/Å)	energy above the relaxed shape (eV)
CP(C)N[C@@H](CCO)C(=O)O	C1–H14	1.089	0.958	6.413	0.368
N#CC[C@@H]1CC[C@@H]1Cl	C3–H10	1.091	1.200	-2.633	0.159
O=CC1=NNCC1	C2–H8	1.101	1.320	-3.609	0.492
C#CC/C=C\C=C/COC	C1–H11	1.061	1.379	-5.513	1.171
O=C(Nc1ccc([N+](=O)[O-])cc1)NC1CC1	C15–H25	1.077	1.400	-4.781	1.041
Cc1ccc(-c2cccc(/C=C\O)c2)cc1	C16–H30	1.082	0.996	3.854	0.153